**Proton affinities, computed (isolated molecules, 298.15 K, ±2 kJ/mol)**

CC(=O)ON(CN)C(N)(O)Cc1nnns1

ion formed                        atom  proton affinity (kJ/mol)
CC(=O)ON(C[NH3+])C(N)(O)Cc1nnns1  N     962
CC(=O)ON(CN)C([NH3+])(O)Cc1nnns1  N     958
CC(=O)ON(CN)C(N)(O)Cc1[nH+]nns1   N     938
CC(=O)O[NH+](CN)C(N)(O)Cc1nnns1   N     933
CC(=O)ON(CN)C(N)(O)Cc1n[nH+]ns1   N     910
CC(=O)ON(CN)C(N)(O)Cc1nn[nH+]s1   N     893

CC(=O)ON=Cc1ncnc(C=O)n1

ion formed                   atom  proton affinity (kJ/mol)
CC(=O)ON=Cc1ncnc(C=O)[nH+]1  N     888
CC(=O)ON=Cc1nc(C=O)nc[nH+]1  N     871
CC(=O)ON=Cc1nc[nH+]c(C=O)n1  N     868
CC(=O)O[NH+]=Cc1ncnc(C=O)n1  N     868
CC(=O)ON=Cc1ncnc(C=[OH+])n1  O     800

CC(=O)ONc1ccc(C(O)=Nc2cccnc2)cc1

ion formed                             atom  proton affinity (kJ/mol)
CC(=O)ONc1ccc(C(O)=Nc2ccc[nH+]c2)cc1   N     965
CC(=O)ONc1ccc(C(O)=[NH+]c2cccnc2)cc1   N     954
CC(=O)O[NH2+]c1ccc(C(O)=Nc2cccnc2)cc1  N     883
CC(=[OH+])ONc1ccc(C(O)=Nc2cccnc2)cc1   O     855

CC(=O)Oc1nc[nH]c1N(C)C

ion formed                  atom  proton affinity (kJ/mol)
CC(=O)Oc1[nH+]c[nH]c1N(C)C  N     964
CC(=O)Oc1nc[nH]c1[NH+](C)C  N     945

CC(=O)Oc1nnsn1

ion formed          atom  proton affinity (kJ/mol)
CC(=O)Oc1nsn[nH+]1  N     847
CC(=O)Oc1nns[nH+]1  N     811
CC(=[OH+])Oc1nnsn1  O     808
CC(=O)Oc1n[nH+]sn1  N     794

CC(=O)Sc1cccc(P(C)C)n1

ion formed                  atom  proton affinity (kJ/mol)
CC(=O)Sc1cccc(P(C)C)[nH+]1  N     980
CC(=O)Sc1cccc([PH+](C)C)n1  P     969
CC(=O)[SH+]c1cccc(P(C)C)n1  S     814

CC(=O)Sc1cnoc1

ion formed          atom  proton affinity (kJ/mol)
CC(=O)Sc1c[nH+]oc1  N     856
CC(=[OH+])Sc1cnoc1  O     816
CC(=O)[SH+]c1cnoc1  S     750